Bond strengths (calculated, isolated molecules, 298.15 K, some bonds left out, from a machine-learned potential, ±0.02 eV)

ONc1ccccc1F:

bond  radicals formed       bond dissociation enthalpy (eV)
C-F   ONc1[c]cccc1 + [F]    5.472
C-H   ONc1ccc[c]c1F + [H]   4.992
C-H   ONc1[c]cccc1F + [H]   4.964
C-H   ONc1cc[c]cc1F + [H]   4.935
C-H   ONc1c[c]ccc1F + [H]   4.916
C-N   [NH]O + Fc1[c]cccc1   3.721
N-H   O[N]c1ccccc1F + [H]   3.294
O-H   [O]Nc1ccccc1F + [H]   3.125
N-O   [OH] + [NH]c1ccccc1F  2.133

O=[N+]([O-])CO[SiH3]:

bond  radicals formed                bond dissociation enthalpy (eV)
O-Si  [O]C[N+](=O)[O-] + [SiH3]      4.953
C-O   [CH2][N+](=O)[O-] + [O][SiH3]  4.230
Si-H  O=[N+]([O-])CO[SiH2] + [H]     4.043
C-H   O=[N+]([O-])[CH]O[SiH3] + [H]  3.829
C-N   O=[N+][O-] + [CH2]O[SiH3]      2.596

CC(O)(C#N)C(F)(F)F:

bond  radicals formed               bond dissociation enthalpy (eV)
C-F   CC(O)(C#N)[C](F)F + [F]       5.496
O-H   CC([O])(C#N)C(F)(F)F + [H]    4.815
C-C   C[C](O)C(F)(F)F + [C]#N       4.696
C-H   [CH2]C(O)(C#N)C(F)(F)F + [H]  4.567
C-O   C[C](C#N)C(F)(F)F + [OH]      3.742
C-C   [CH3] + N#C[C](O)C(F)(F)F     3.589
C-C   C[C](O)C#N + F[C](F)F         3.524

CC=CC(=O)CC:

bond  radicals formed         bond dissociation enthalpy (eV)
C-H   CC=[C]C(=O)CC + [H]     4.769
C-H   C[C]=CC(=O)CC + [H]     4.652
C-C   [CH3] + [CH]=CC(=O)CC   4.419
C-H   [CH2]CC(=O)C=CC + [H]   4.401
C-C   [CH]=CC + CC[C]=O       4.193
C-H   C[CH]C(=O)C=CC + [H]    3.937
C-H   [CH2]C=CC(=O)CC + [H]   3.676
C-C   [CH2]C(=O)C=CC + [CH3]  3.650
C-C   CC=C[C]=O + [CH2]C      3.592

FC1Cc2nnoc2C1:

bond  radicals formed         bond dissociation enthalpy (eV)
C-F   [F] + [CH]1Cc2nnoc2C1   4.825
C-H   F[C]1Cc2nnoc2C1 + [H]   4.265
C-H   FC1[CH]c2onnc2C1 + [H]  3.793

CCC1CC(C)OC1=O:

bond  radicals formed             bond dissociation enthalpy (eV)
C-H   [CH2]C1CC(CC)C(=O)O1 + [H]  4.469
C-H   [CH2]CC1CC(C)OC1=O + [H]    4.410
C-H   CCC1[CH]C(C)OC1=O + [H]     4.328
C-H   C[CH]C1CC(C)OC1=O + [H]     4.292
C-H   CCC1C[C](C)OC1=O + [H]      4.155
C-H   CC[C]1CC(C)OC1=O + [H]      3.980
C-C   [CH3] + [CH2]C1CC(C)OC1=O   3.919
C-C   CCC1C[CH]OC1=O + [CH3]      3.906
C-C   [CH2]C + CC1C[CH]C(=O)O1    3.673

C#CN1CC(S)CC1=O:

bond  radicals formed           bond dissociation enthalpy (eV)
C-H   [C]#CN1CC(S)CC1=O + [H]   5.361
C-N   [C]#C + O=C1CC(S)C[N]1    5.354
C-H   C#CN1CC(S)[CH]C1=O + [H]  4.076
C-H   C#CN1[CH]C(S)CC1=O + [H]  4.036
C-H   C#CN1C[C](S)CC1=O + [H]   4.012
S-H   C#CN1CC([S])CC1=O + [H]   3.810
C-S   C#CN1C[CH]CC1=O + [SH]    3.115

Cc1csc(C#N)n1:

bond  radicals formed          bond dissociation enthalpy (eV)
C-C   Cc1cs[c]n1 + [C]#N       5.550
C-H   Cc1[c]sc(C#N)n1 + [H]    5.146
C-C   [CH3] + N#Cc1n[c]cs1     4.692
C-H   [CH2]c1csc(C#N)n1 + [H]  3.980